Calculated positions (Å), relaxed molecules. Atoms in the order of the SMILES, hydrogens last

CC(=O)Nc1cccc(/C=C/C(N)=O)c1:

C1: at (-3.804, 2.329, 0.817)
C2: at (-2.531, 1.533, 0.646)
O3: at (-1.844, 1.212, 1.595)
N4: at (-2.224, 1.240, -0.657)
C5: at (-1.103, 0.562, -1.165)
C6: at (-1.017, 0.433, -2.556)
C7: at (0.057, -0.226, -3.127)
C8: at (1.056, -0.763, -2.321)
C9: at (0.979, -0.640, -0.934)
C10: at (2.046, -1.220, -0.118)
C11: at (2.133, -1.195, 1.217)
C12: at (3.289, -1.841, 1.891)
N13: at (3.263, -1.756, 3.249)
O14: at (4.185, -2.409, 1.294)
C15: at (-0.109, 0.027, -0.356)
H16: at (-3.544, 3.381, 0.925)
H17: at (-4.490, 2.223, -0.021)
H18: at (-4.290, 2.004, 1.731)
H19: at (-2.880, 1.562, -1.347)
H20: at (-1.793, 0.852, -3.184)
H21: at (0.118, -0.322, -4.201)
H22: at (1.897, -1.279, -2.764)
H23: at (2.847, -1.725, -0.647)
H24: at (1.381, -0.716, 1.831)
H25: at (2.547, -1.253, 3.734)
H26: at (4.028, -2.149, 3.764)
H27: at (-0.193, 0.136, 0.711)

COC[C@@H]1N[C@@H]1C(C)C:

C1: at (-1.198, 1.429, 2.785)
O2: at (-0.385, 0.468, 2.153)
C3: at (0.573, 1.084, 1.318)
C4: at (1.421, 0.021, 0.694)
N5: at (2.041, 0.395, -0.590)
C6: at (1.038, -0.682, -0.550)
C7: at (-0.254, -0.457, -1.288)
C8: at (-0.039, -0.662, -2.782)
C9: at (-1.332, -1.386, -0.740)
H10: at (-1.912, 0.898, 3.408)
H11: at (-1.740, 2.030, 2.047)
H12: at (-0.603, 2.102, 3.410)
H13: at (0.085, 1.679, 0.541)
H14: at (1.201, 1.764, 1.905)
H15: at (2.027, -0.539, 1.396)
H16: at (2.974, 0.007, -0.650)
H17: at (1.420, -1.695, -0.639)
H18: at (-0.561, 0.579, -1.128)
H19: at (-0.957, -0.473, -3.338)
H20: at (0.267, -1.692, -2.985)
H21: at (0.737, 0.005, -3.155)
H22: at (-1.039, -2.429, -0.876)
H23: at (-1.488, -1.211, 0.323)
H24: at (-2.276, -1.235, -1.263)

C=CCCN(C)C(=O)CCOC:

C1: at (1.144, -4.802, 1.413)
C2: at (1.311, -3.488, 1.548)
C3: at (0.733, -2.462, 0.626)
C4: at (-0.276, -1.572, 1.354)
N5: at (-0.842, -0.546, 0.495)
C6: at (-1.947, -0.934, -0.358)
C7: at (-0.119, 0.594, 0.313)
O8: at (0.917, 0.801, 0.932)
C9: at (-0.654, 1.606, -0.679)
C10: at (0.246, 2.817, -0.760)
O11: at (-0.324, 3.697, -1.706)
C12: at (0.460, 4.857, -1.861)
H13: at (1.573, -5.500, 2.117)
H14: at (0.579, -5.212, 0.586)
H15: at (1.883, -3.110, 2.388)
H16: at (1.523, -1.816, 0.236)
H17: at (0.252, -2.958, -0.220)
H18: at (0.214, -1.076, 2.189)
H19: at (-1.097, -2.177, 1.741)
H20: at (-1.617, -1.502, -1.231)
H21: at (-2.494, -0.062, -0.701)
H22: at (-2.631, -1.556, 0.216)
H23: at (-0.739, 1.153, -1.668)
H24: at (-1.659, 1.921, -0.391)
H25: at (0.329, 3.301, 0.217)
H26: at (1.255, 2.524, -1.065)
H27: at (0.550, 5.402, -0.917)
H28: at (-0.034, 5.489, -2.594)
H29: at (1.464, 4.609, -2.217)

O=[N+]([O-])c1ccc(-c2cccc(CO)c2)cc1:

O1: at (5.666, 0.504, -1.368)
N2: at (5.094, 0.094, -0.368)
O3: at (5.654, -0.393, 0.603)
C4: at (3.631, 0.193, -0.331)
C5: at (2.957, -0.270, 0.787)
C6: at (1.573, -0.176, 0.813)
C7: at (0.868, 0.371, -0.263)
C8: at (-0.607, 0.463, -0.226)
C9: at (-1.267, 1.559, -0.786)
C10: at (-2.654, 1.637, -0.741)
C11: at (-3.391, 0.623, -0.142)
C12: at (-2.747, -0.479, 0.414)
C13: at (-3.558, -1.593, 1.015)
O14: at (-2.752, -2.318, 1.929)
C15: at (-1.359, -0.551, 0.370)
C16: at (1.586, 0.829, -1.374)
C17: at (2.969, 0.743, -1.417)
H18: at (3.513, -0.684, 1.614)
H19: at (1.034, -0.514, 1.687)
H20: at (-0.697, 2.364, -1.229)
H21: at (-3.159, 2.495, -1.162)
H22: at (-4.471, 0.694, -0.101)
H23: at (-4.432, -1.170, 1.516)
H24: at (-3.914, -2.252, 0.217)
H25: at (-3.255, -3.071, 2.240)
H26: at (-0.869, -1.416, 0.792)
H27: at (1.054, 1.234, -2.223)
H28: at (3.533, 1.083, -2.270)

N[C@@H](Cc1ccccc1)C(=O)NCCF:

N1: at (0.611, 1.026, -2.074)
C2: at (0.098, 1.805, -0.951)
C3: at (-1.393, 1.585, -0.635)
C4: at (-1.716, 0.138, -0.381)
C5: at (-1.507, -0.433, 0.878)
C6: at (-1.758, -1.784, 1.091)
C7: at (-2.222, -2.586, 0.053)
C8: at (-2.442, -2.028, -1.200)
C9: at (-2.192, -0.674, -1.410)
C10: at (0.930, 1.572, 0.311)
O11: at (0.565, 1.993, 1.401)
N12: at (2.081, 0.899, 0.122)
C13: at (2.933, 0.545, 1.230)
C14: at (2.588, -0.811, 1.795)
F15: at (2.843, -1.785, 0.837)
H16: at (0.195, 0.102, -2.074)
H17: at (0.362, 1.462, -2.951)
H18: at (0.238, 2.861, -1.190)
H19: at (-1.977, 1.947, -1.484)
H20: at (-1.643, 2.190, 0.235)
H21: at (-1.147, 0.190, 1.685)
H22: at (-1.596, -2.211, 2.071)
H23: at (-2.416, -3.636, 0.222)
H24: at (-2.813, -2.640, -2.010)
H25: at (-2.380, -0.240, -2.385)
H26: at (2.259, 0.569, -0.813)
H27: at (3.971, 0.550, 0.899)
H28: at (2.803, 1.295, 2.009)
H29: at (3.196, -1.037, 2.669)
H30: at (1.531, -0.865, 2.049)

N=C(Cc1cccs1)OCC1CC1:

N1: at (1.059, 1.056, 0.003)
C2: at (0.145, 0.225, -0.277)
C3: at (-1.121, 0.445, -1.077)
C4: at (-1.227, 1.798, -1.698)
C5: at (-1.800, 2.923, -1.171)
C6: at (-1.690, 4.056, -2.024)
C7: at (-1.031, 3.769, -3.185)
S8: at (-0.543, 2.129, -3.240)
O9: at (0.186, -1.048, 0.149)
C10: at (1.327, -1.401, 0.944)
C11: at (1.200, -2.842, 1.305)
C12: at (1.792, -3.297, 2.610)
C13: at (0.300, -3.222, 2.443)
H14: at (0.840, 1.958, -0.409)
H15: at (-1.178, -0.342, -1.830)
H16: at (-1.965, 0.285, -0.404)
H17: at (-2.287, 2.934, -0.207)
H18: at (-2.084, 5.032, -1.790)
H19: at (-0.810, 4.429, -4.006)
H20: at (1.348, -0.771, 1.835)
H21: at (2.231, -1.194, 0.371)
H22: at (1.257, -3.534, 0.476)
H23: at (2.267, -2.550, 3.228)
H24: at (2.252, -4.273, 2.641)
H25: at (-0.222, -2.421, 2.945)
H26: at (-0.248, -4.148, 2.368)

C#CCC/C(=N/O)c1cccs1:

C1: at (-0.982, -1.048, 4.117)
C2: at (-0.706, -0.422, 3.124)
C3: at (-0.338, 0.301, 1.910)
C4: at (0.786, -0.414, 1.147)
C5: at (1.138, 0.305, -0.128)
N6: at (2.208, 1.014, -0.046)
O7: at (2.478, 1.701, -1.233)
C8: at (0.251, 0.164, -1.278)
C9: at (-0.854, -0.663, -1.314)
C10: at (-1.553, -0.613, -2.541)
C11: at (-0.971, 0.254, -3.426)
S12: at (0.417, 1.002, -2.780)
H13: at (-1.232, -1.589, 4.996)
H14: at (-0.005, 1.306, 2.171)
H15: at (-1.216, 0.413, 1.274)
H16: at (1.676, -0.446, 1.770)
H17: at (0.492, -1.441, 0.936)
H18: at (3.292, 2.166, -1.024)
H19: at (-1.153, -1.285, -0.486)
H20: at (-2.437, -1.191, -2.758)
H21: at (-1.288, 0.485, -4.429)